# Interaction energies, computed (gas phase, molecules kept rigid in the shapes that they have in contact, zero with the same shapes far apart, machine-learned potential, ±0.4 kJ/mol)

## CSC=C=CO and c1cc[nH]c1 (pyrrole), S···H

| distance (Å) | energy (kJ/mol) |
| --- | --- |
| 2.19 | -23 |
| 2.39 | -38 |
| 2.59 | -41 |
| 2.79 | -39 |
| 2.99 | -35 |
| 3.29 | -27 |
| 3.59 | -21 |
| 4.09 | -12 |
| 4.59 | -7 |
| 5.59 | -2 |
| 6.59 | -1 |
| 8.59 | 0 |

## c1ccc2[nH]ccc2c1 (indole) and ClCl (chlorine), C···Cl

| distance (Å) | energy (kJ/mol) |
| --- | --- |
| 2.66 | -7 |
| 2.86 | -15 |
| 3.06 | -17 |
| 3.26 | -16 |
| 3.46 | -14 |
| 3.76 | -11 |
| 4.06 | -8 |
| 4.56 | -5 |
| 5.06 | -3 |
| 6.06 | -1 |
| 7.06 | 0 |
| 9.06 | 0 |

## C1=CC1 and CC#N (acetonitrile), C···C

| distance (Å) | energy (kJ/mol) |
| --- | --- |
| 3.05 | -4 |
| 3.25 | -9 |
| 3.45 | -10 |
| 3.65 | -9 |
| 3.85 | -8 |
| 4.15 | -6 |
| 4.45 | -5 |
| 4.95 | -3 |
| 5.45 | -2 |
| 6.45 | -1 |
| 7.45 | 0 |
| 9.45 | 0 |

## N#N (nitrogen) and CC(C)(C)C (neopentane), N···C

| distance (Å) | energy (kJ/mol) |
| --- | --- |
| 3.37 | -1 |
| 3.57 | -3 |
| 3.77 | -3 |
| 3.97 | -3 |
| 4.17 | -3 |
| 4.47 | -2 |
| 4.77 | -1 |
| 5.27 | -1 |
| 5.77 | -1 |
| 6.77 | 0 |
| 7.77 | 0 |
| 9.77 | 0 |

## N/C=C/CS and Nc1ccccc1 (aniline), S···H

| distance (Å) | energy (kJ/mol) |
| --- | --- |
| 2.26 | -24 |
| 2.46 | -33 |
| 2.66 | -35 |
| 2.86 | -34 |
| 3.06 | -31 |
| 3.36 | -26 |
| 3.66 | -21 |
| 4.16 | -14 |
| 4.66 | -9 |
| 5.66 | -4 |
| 6.66 | -2 |
| 8.66 | 0 |

## Brc1cccs1 and CCl (chloromethane), C···Cl

| distance (Å) | energy (kJ/mol) |
| --- | --- |
| 3.17 | -7 |
| 3.37 | -14 |
| 3.57 | -15 |
| 3.77 | -14 |
| 3.97 | -13 |
| 4.27 | -10 |
| 4.57 | -7 |
| 5.07 | -4 |
| 5.57 | -3 |
| 6.57 | -1 |
| 7.57 | -1 |
| 9.57 | 0 |